Calculated heats of reaction (gas phase, 298.15 K, ±1.7 to 4 kJ/mol)

reaction	reaction enthalpy (kJ/mol)	Gibbs energy of reaction (kJ/mol)	log10 K
NCOC(=O)c1cccc(F)c1 + ClCl -> NC(Cl)OC(=O)c1cccc(F)c1 + Cl	-125	-121	21.2
NCOC(=O)c1cccc(F)c1 + C -> Cc1cccc(F)c1 + NCOC=O	39	27	-4.7
NCOC(=O)c1cccc(F)c1 + O -> NCO + O=C(O)c1cccc(F)c1	18	12	-2.1
NCOC(=O)c1cccc(F)c1 + O[N+](=O)[O-] -> NCOC(=O)c1cccc(F)c1[N+](=O)[O-] + O	-87	-79	13.9
NCOC(=O)c1cccc(F)c1 + O[N+](=O)[O-] -> NCOC(=O)c1ccc([N+](=O)[O-])c(F)c1 + O	-99	-91	16.0
NCOC(=O)c1cccc(F)c1 + ClCl -> NCOC(=O)c1cccc(F)c1Cl + Cl	-90	-88	15.4
NCOC(=O)c1cccc(F)c1 + ClCl -> NCOC(=O)c1cc(F)cc(Cl)c1 + Cl	-118	-116	20.3
CC(C)(C)CSCBr + ClCl -> CC(C)(C)CSC(Cl)Br + Cl	-102	-100	17.5
CC(C)(C)CSCBr + Cl -> CC(C)(C)CSCCl + Br	11	10	-1.7
CC(C)(C)CSCBr + N -> CC(C)(C)CSCN + Br	14	15	-2.6
CC(C)(C)CSCBr + C -> CC + CC(C)CSCBr	19	13	-2.3
CC(C)(C)CSCBr + OO -> CC(C)(C)CS(=O)CBr + O	-208	-203	35.6
CC(C)(C)CSCBr + ClCl -> CC(C)(CCl)CSCBr + Cl	-120	-117	20.6
O=C(CCCO)CC(O)Cl + C#N -> N#CC(O)(CCCO)CC(O)Cl	-31	21	-3.6
O=C(CCCO)CC(O)Cl + NO -> OCCCC(CC(O)Cl)=NO + O	-30	-22	3.9
O=C(CCCO)CC(O)Cl + ClCl -> O=C(CC(O)Cl)C(Cl)CCO + Cl	-112	-108	18.8
O=C(CCCO)CC(O)Cl -> O=CCCC(=O)CC(O)Cl + [H][H]	74	39	-6.8
O=C(CCCO)CC(O)Cl -> O=C(Cl)CC(=O)CCCO + [H][H]	62	25	-4.3
O=C(CCCO)CC(O)Cl + CN -> CN=C(CCCO)CC(O)Cl + O	-1	3	-0.5
O=C(CCCO)CC(O)Cl + [H][H] -> OCCCC(O)CC(O)Cl	-46	-9	1.6
O=C(CCCO)CC(O)Cl + CO -> COC(O)(CCCO)CC(O)Cl	-27	26	-4.5
[N-]=[N+]=NCO + C#C -> OCn1ccnn1	-272	-220	38.5
[N-]=[N+]=NCO + [H][H] -> NCO + N#N	-327	-334	58.6
[N-]=[N+]=NCO + ClCl -> [N-]=[N+]=NC(O)Cl + Cl	-131	-129	22.5
[N-]=[N+]=NCO -> [N-]=[N+]=NC=O + [H][H]	37	2	-0.4
NCOC(=O)CN[N+](=O)[O-] + ClCl -> NCOC(=O)C(Cl)N[N+](=O)[O-] + Cl	-101	-100	17.5
NCOC(=O)CN[N+](=O)[O-] + ClCl -> NC(Cl)OC(=O)CN[N+](=O)[O-] + Cl	-123	-120	21.0
NCOC(=O)CN[N+](=O)[O-] + C -> CCN[N+](=O)[O-] + NCOC=O	33	23	-4.1
NCOC(=O)CN[N+](=O)[O-] + C -> CC(=O)OCN + CN[N+](=O)[O-]	11	-1	0.2
NCOC(=O)CN[N+](=O)[O-] + O -> NCO + O=C(O)CN[N+](=O)[O-]	20	14	-2.4
CN(C)C1CCN(C(N)=O)C1 + ClCl -> CN(C)C1CCN(C(N)=O)C1Cl + Cl	-141	-137	23.9
CN(C)C1CCN(C(N)=O)C1 + O -> CN(C)C1CCN(C(=O)O)C1 + N	-4	-5	0.8
CN(C)C1CCN(C(N)=O)C1 + ClCl -> CN(C)C1(Cl)CCN(C(N)=O)C1 + Cl	-154	-151	26.4
CC(C)COC(=O)CC=O + O -> CC(C)COC(=O)CC(O)O	-47	4	-0.7
CC(C)COC(=O)CC=O + CO -> COC(O)CC(=O)OCC(C)C	-66	-10	1.7
CC(C)COC(=O)CC=O + C#N -> CC(C)COC(=O)CC(O)C#N	-69	-19	3.3
CC(C)COC(=O)CC=O + CN -> CN=CCC(=O)OCC(C)C + O	-25	-20	3.6
CC(C)COC(=O)CC=O + [H][H] -> CC(C)COC(=O)CCO	-88	-51	8.9
CC(C)COC(=O)CC=O + OO -> CC(C)COC(=O)CC(=O)O + O	-370	-364	63.7
CC(C)COC(=O)CC=O + ClCl -> CC(C)(Cl)COC(=O)CC=O + Cl	-137	-131	23.0
CC(C)COC(=O)CC=O + O -> CC(C)CO + O=CCC(=O)O	23	13	-2.3
NCc1cccc(OCCc2ccccc2)c1 + C -> CCOc1cccc(CN)c1 + Cc1ccccc1	12	-5	0.9
NCc1cccc(OCCc2ccccc2)c1 + ClCl -> NCc1cccc(OCC(Cl)c2ccccc2)c1 + Cl	-118	-117	20.4
NCc1cccc(OCCc2ccccc2)c1 + ClCl -> NCc1cccc(OC(Cl)Cc2ccccc2)c1 + Cl	-133	-131	22.9
NCc1cccc(OCCc2ccccc2)c1 + ClCl -> NCc1cccc(OCCc2ccccc2Cl)c1 + Cl	-124	-120	21.1
NCc1cccc(OCCc2ccccc2)c1 + ClCl -> NCc1cccc(OCCc2ccccc2)c1Cl + Cl	-120	-116	20.3
NCc1cccc(OCCc2ccccc2)c1 + C -> CN + Cc1cccc(OCCc2ccccc2)c1	18	5	-0.9
NCc1cccc(OCCc2ccccc2)c1 + O[N+](=O)[O-] -> NCc1cccc(OCCc2ccccc2)c1[N+](=O)[O-] + O	-102	-96	16.8
NCc1cccc(OCCc2ccccc2)c1 + O[N+](=O)[O-] -> NCc1cccc(OCCc2ccccc2[N+](=O)[O-])c1 + O	-120	-112	19.6